Tautomeric equilibria, computed (isolated molecules, 298.15 K, ±0.5 kcal/mol):

tautomer A	tautomer B	ΔH (A to B) (kcal/mol)	ΔG (A to B) (kcal/mol)
COC(CC1CC1)=NCOC(C)=O	C=C(O)OCN=C(CC1CC1)OC	28.6	29.3
N#CC(N)C(=O)NCC(F)(F)F	N#CC(N)=C(O)NCC(F)(F)F	12.4	12.7
N#CC(N)C(=O)NCC(F)(F)F	N#CC(N)C(O)=NCC(F)(F)F	13.4	13.7
N#CC(N)C(=O)NCC(F)(F)F	N#CC(=N)C(O)NCC(F)(F)F	22.6	23.0
CN(CP(C)C)C(=O)Cc1ccc(C#N)cc1	CN(CP(C)C)C(O)=Cc1ccc(C#N)cc1	19.6	20.1
CSC1CCC(NC(C)=O)CC1C(C)=O	C=C(O)NC1CCC(SC)C(=C(C)O)C1	36.3	36.4
CSC1CCC(NC(C)=O)CC1C(C)=O	C=C(O)C1CC(N=C(C)O)CCC1SC	26.2	26.8
CSC1CCC(NC(C)=O)CC1C(C)=O	CSC1CCC(N=C(C)O)CC1=C(C)O	23.7	24.1
CSC1CCC(NC(C)=O)CC1C(C)=O	CSC1CCC(NC(C)=O)CC1=C(C)O	11.9	11.2
OCc1nc2ccc(-c3ccccc3)cc2[nH]1	OCc1nc2cc(-c3ccccc3)ccc2[nH]1	0.1	0.2
COCC(=O)NCN(C)C	COCC(O)=NCN(C)C	13.4	14.3
COCC(=O)NCN(C)C	COC=C(O)NCN(C)C	26.2	26.2
COc1cccc(C(=O)NCC(C)C)c1	COc1cccc(C(O)=NCC(C)C)c1	13.7	13.6
CC(C)C(=O)C=CC(N)O	CC(C)=C(O)C=CC(N)O	10.1	8.5
COC1CC(C2CC2)C(=O)O1	COC1CC(C2CC2)=C(O)O1	23.5	23.5
Cn1c(N)nnc1O	Cn1c(N)n[nH]c1=O	-14.7	-14.8
Cn1c(N)nnc1O	Cn1c(=N)[nH][nH]c1=O	-5.6	-5.1
Cn1c(N)nnc1O	Cn1c(O)n[nH]c1=N	4.6	4.6
CC(=O)NCCC(N)CCc1ccccc1	C=C(O)NCCC(N)CCc1ccccc1	25.0	26.3
CC(=O)NCCC(N)CCc1ccccc1	CC(O)=NCCC(N)CCc1ccccc1	13.3	14.4
O=C1CC(S)CCN1C1CC1	OC1=CC(S)CCN1C1CC1	21.0	21.0